# Conformers (calculated, gas phase, atoms numbered as in the SMILES, hydrogens last, ±0.1 kcal/mol)

## C=CCC(=O)CC(=O)[Si](C)(C)C

| conformer | shape | ΔE (kcal/mol) |
| --- | --- | --- |
| 1 | C1-C2-C3-C4 -127°; C2-C3-C4-O5 -11°; C3-C4-C6-C7 -89°; C4-C6-C7-O8 99°; C6-C7-Si9-C10 97° | 0.00 |
| 2 | C1-C2-C3-C4 124°; C2-C3-C4-O5 13°; C3-C4-C6-C7 85°; C4-C6-C7-O8 -102°; C6-C7-Si9-C10 147° | 0.02 |
| 3 | C1-C2-C3-C4 112°; C2-C3-C4-O5 105°; C3-C4-C6-C7 -89°; C4-C6-C7-O8 98°; C6-C7-Si9-C10 -22° | 0.15 |
| 4 | C1-C2-C3-C4 126°; C2-C3-C4-O5 11°; C3-C4-C6-C7 -159°; C4-C6-C7-O8 115°; C6-C7-Si9-C10 110° | 0.85 |
| 5 | C1-C2-C3-C4 115°; C2-C3-C4-O5 95°; C3-C4-C6-C7 166°; C4-C6-C7-O8 -116°; C6-C7-Si9-C10 10° | 0.98 |

## C=CCC(=O)CC(=O)c1ccc(N)cc1

| conformer | shape | ΔE (kcal/mol) |
| --- | --- | --- |
| 1 | C1-C2-C3-C4 -111°; C2-C3-C4-O5 -98°; C3-C4-C6-C7 73°; C4-C6-C7-O8 -95°; C6-C7-C9-C10 -7° | 0.00 |
| 2 | C1-C2-C3-C4 114°; C2-C3-C4-O5 74°; C3-C4-C6-C7 55°; C4-C6-C7-O8 -100°; C6-C7-C9-C10 177° | 0.01 |
| 3 | C1-C2-C3-C4 -129°; C2-C3-C4-O5 -16°; C3-C4-C6-C7 -74°; C4-C6-C7-O8 95°; C6-C7-C9-C10 9° | 0.23 |

## C=CCC(=O)CC(=O)c1ccncc1

| conformer | shape | ΔE (kcal/mol) |
| --- | --- | --- |
| 1 | C1-C2-C3-C4 113°; C2-C3-C4-O5 77°; C3-C4-C6-C7 55°; C4-C6-C7-O8 -100°; C6-C7-C9-C10 -6° | 0.00 |
| 2 | C1-C2-C3-C4 112°; C2-C3-C4-O5 99°; C3-C4-C6-C7 -78°; C4-C6-C7-O8 92°; C6-C7-C9-C10 -169° | 0.14 |
| 3 | C1-C2-C3-C4 -129°; C2-C3-C4-O5 -15°; C3-C4-C6-C7 -78°; C4-C6-C7-O8 91°; C6-C7-C9-C10 14° | 0.41 |
| 4 | C1-C2-C3-C4 -104°; C2-C3-C4-O5 116°; C3-C4-C6-C7 -73°; C4-C6-C7-O8 92°; C6-C7-C9-C10 13° | 1.01 |